**Computed bond dissociation enthalpy by substituent (gas phase, 298.15 K, from a machine-learned potential, ±0.5 kcal/mol)**

substituent	molecule	product	bond dissociation enthalpy (kcal/mol)
hydroxymethyl	OCc1ncccc1C(F)(F)F	OCc1ncc[c]c1C(F)(F)F + [H]	113.8
acetyl	CC(=O)c1ncccc1C(F)(F)F	CC(=O)c1ncc[c]c1C(F)(F)F + [H]	113.4
methyl	Cc1ncccc1C(F)(F)F	Cc1ncc[c]c1C(F)(F)F + [H]	113.4
bromo	FC(F)(F)c1cccnc1Br	FC(F)(F)c1[c]ccnc1Br + [H]	113.7
methoxycarbonyl	COC(=O)c1ncccc1C(F)(F)F	COC(=O)c1ncc[c]c1C(F)(F)F + [H]	113.8
mercapto	FC(F)(F)c1cccnc1S	FC(F)(F)c1[c]ccnc1S + [H]	113.6
cyano	N#Cc1ncccc1C(F)(F)F	N#Cc1ncc[c]c1C(F)(F)F + [H]	114.5
acetoxy	CC(=O)Oc1ncccc1C(F)(F)F	CC(=O)Oc1ncc[c]c1C(F)(F)F + [H]	114.2
amino	Nc1ncccc1C(F)(F)F	Nc1ncc[c]c1C(F)(F)F + [H]	113.5
methylsulfonyl	CS(=O)(=O)c1ncccc1C(F)(F)F	CS(=O)(=O)c1ncc[c]c1C(F)(F)F + [H]	113.8
chloro	FC(F)(F)c1cccnc1Cl	FC(F)(F)c1[c]ccnc1Cl + [H]	113.9
tert-butyl	CC(C)(C)c1ncccc1C(F)(F)F	CC(C)(C)c1ncc[c]c1C(F)(F)F + [H]	112.3
methylthio	CSc1ncccc1C(F)(F)F	CSc1ncc[c]c1C(F)(F)F + [H]	113.4
fluoro	Fc1ncccc1C(F)(F)F	Fc1ncc[c]c1C(F)(F)F + [H]	114.6
acetamido	CC(=O)Nc1ncccc1C(F)(F)F	CC(=O)Nc1ncc[c]c1C(F)(F)F + [H]	113.7
formyl	O=Cc1ncccc1C(F)(F)F	O=Cc1ncc[c]c1C(F)(F)F + [H]	113.7
phenyl	FC(F)(F)c1cccnc1-c1ccccc1	FC(F)(F)c1[c]ccnc1-c1ccccc1 + [H]	113.1
carbamoyl	NC(=O)c1ncccc1C(F)(F)F	NC(=O)c1ncc[c]c1C(F)(F)F + [H]	113.5
aminomethyl	NCc1ncccc1C(F)(F)F	NCc1ncc[c]c1C(F)(F)F + [H]	113.3
H	FC(F)(F)c1cccnc1	FC(F)(F)c1[c]ccnc1 + [H]	113.5
trifluoromethyl	FC(F)(F)c1cccnc1C(F)(F)F	FC(F)(F)c1[c]ccnc1C(F)(F)F + [H]	114.0
benzyl	FC(F)(F)c1cccnc1Cc1ccccc1	FC(F)(F)c1[c]ccnc1Cc1ccccc1 + [H]	113.3
nitro	O=[N+]([O-])c1ncccc1C(F)(F)F	O=[N+]([O-])c1ncc[c]c1C(F)(F)F + [H]	114.5
ethyl	CCc1ncccc1C(F)(F)F	CCc1ncc[c]c1C(F)(F)F + [H]	113.3
isopropyl	CC(C)c1ncccc1C(F)(F)F	CC(C)c1ncc[c]c1C(F)(F)F + [H]	113.1
dimethylamino	CN(C)c1ncccc1C(F)(F)F	CN(C)c1ncc[c]c1C(F)(F)F + [H]	111.6
methoxy	COc1ncccc1C(F)(F)F	COc1ncc[c]c1C(F)(F)F + [H]	113.9
carboxy	O=C(O)c1ncccc1C(F)(F)F	O=C(O)c1ncc[c]c1C(F)(F)F + [H]	114.0
hydroxy	Oc1ncccc1C(F)(F)F	Oc1ncc[c]c1C(F)(F)F + [H]	114.2
ethynyl	C#Cc1ncccc1C(F)(F)F	C#Cc1ncc[c]c1C(F)(F)F + [H]	113.8
vinyl	C=Cc1ncccc1C(F)(F)F	C=Cc1ncc[c]c1C(F)(F)F + [H]	113.4
cyclopropyl	FC(F)(F)c1cccnc1C1CC1	FC(F)(F)c1[c]ccnc1C1CC1 + [H]	113.3